# Conformers of COCC(=O)Oc1ccccc1 (computed, gas phase, atoms numbered as in the SMILES, hydrogens last, from a machine-learned potential, ±0.1 kcal/mol)

conformer,shape,energy above the lowest (kcal/mol)
1,C1-O2-C3-C4 -75°; O2-C3-C4-O5 3°; C3-C4-O6-C7 180°; C4-O6-C7-C8 -61°,0.00
2,C1-O2-C3-C4 74°; O2-C3-C4-O5 1°; C3-C4-O6-C7 -179°; C4-O6-C7-C8 129°,0.14
3,C1-O2-C3-C4 74°; O2-C3-C4-O5 -168°; C3-C4-O6-C7 178°; C4-O6-C7-C8 -119°,0.98
4,C1-O2-C3-C4 72°; O2-C3-C4-O5 -160°; C3-C4-O6-C7 179°; C4-O6-C7-C8 127°,1.02
5,C1-O2-C3-C4 -179°; O2-C3-C4-O5 2°; C3-C4-O6-C7 180°; C4-O6-C7-C8 124°,1.61